Enthalpies of isomers (computed, isolated molecules, 298.15 K)

**C11H8F3NO (±3 kJ/mol)**

{"isomer": "C=C[C@H](N=C=O)c1ccc(C(F)(F)F)cc1", "delta_h_relative_to_the_lowest_isomer_listed_kj_per_mol": 0.0}
{"isomer": "C#Cc1cccc(C(=O)NCC(F)(F)F)c1", "delta_h_relative_to_the_lowest_isomer_listed_kj_per_mol": 53.3}
{"isomer": "FC(F)(F)c1cc(Cc2ccccc2)no1", "delta_h_relative_to_the_lowest_isomer_listed_kj_per_mol": 91.4}
{"isomer": "C=C[C@H](OC#N)c1ccc(C(F)(F)F)cc1", "delta_h_relative_to_the_lowest_isomer_listed_kj_per_mol": 104.3}

**C12H20N2S (±1 kJ/mol)**

{"isomer": "C1CC(/N=N/[C@H]2CC[C@H]3CC[C@H]32)CCS1", "delta_h_relative_to_the_lowest_isomer_listed_kj_per_mol": 0.0}
{"isomer": "C1CC(/N=N/[C@H]2CC[C@H]3CC[C@@H]32)CCS1", "delta_h_relative_to_the_lowest_isomer_listed_kj_per_mol": 81.2}
{"isomer": "C1CC(/N=N/[C@H]2CC[C@@H]3CC[C@H]32)CCS1", "delta_h_relative_to_the_lowest_isomer_listed_kj_per_mol": 83.3}

**C5H6N2O2 (±1.7 kJ/mol)**

{"isomer": "N#C[C@H]1C[C@H]1NC(=O)O", "delta_h_relative_to_the_lowest_isomer_listed_kj_per_mol": 0.0}
{"isomer": "ONc1ccc(O)nc1", "delta_h_relative_to_the_lowest_isomer_listed_kj_per_mol": 119.1}
{"isomer": "Cc1nc(/C=N\\O)co1", "delta_h_relative_to_the_lowest_isomer_listed_kj_per_mol": 142.6}